## Calculated bond lengths and angles (isolated molecules, atoms numbered as in the SMILES, hydrogens last)

### NS(=O)(=O)Cc1n[nH]c(OCC[N+](=O)[O-])n1

bond: length (Å)
N1-S2: 1.618
S2=O3: 1.424
S2=O4: 1.426
S2-C5: 1.796
C5-C6: 1.480
C6:N7: 1.315
N7:N8: 1.363
N8:C9: 1.337
C9-O10: 1.334
O10-C11: 1.429
C11-C12: 1.515
C12-N13: 1.491
N13=O14: 1.223
N13-O15: 1.218
C9:N16: 1.308
N16:C6: 1.374
N1-H17: 1.012
N1-H18: 1.008
C5-H19: 1.088
C5-H20: 1.088
N8-H21: 1.003
C11-H22: 1.086
C11-H23: 1.088
C12-H24: 1.086
C12-H25: 1.085

angle: value (degrees)
N1-S2-O3: 106.7
N1-S2-O4: 107.2
N1-S2-C5: 107.9
O3-S2-O4: 122.3
O3-S2-C5: 107.2
O4-S2-C5: 104.9
S2-C5-C6: 113.5
C5-C6-N7: 122.3
C5-C6-N16: 122.7
N7-C6-N16: 115.0
C6-N7-N8: 102.2
N7-N8-C9: 109.4
N8-C9-O10: 120.5
N8-C9-N16: 111.4

### C[Si](C)(C)CC(=S)c1cccs1

bond: length (Å)
C1-Si2: 1.868
Si2-C3: 1.861
Si2-C4: 1.866
Si2-C5: 1.905
C5-C6: 1.488
C6=S7: 1.643
C6-C8: 1.454
C8:C9: 1.381
C9:C10: 1.412
C10:C11: 1.371
C11:S12: 1.706
S12:C8: 1.725
C1-H13: 1.091
C1-H14: 1.091
C1-H15: 1.091
C3-H16: 1.090
C3-H17: 1.091
C3-H18: 1.091
C4-H19: 1.091
C4-H20: 1.091
C4-H21: 1.092
C5-H22: 1.090
C5-H23: 1.091
C9-H24: 1.079
C10-H25: 1.079
C11-H26: 1.077

angle: value (degrees)
C1-Si2-C3: 110.4
C1-Si2-C4: 110.4
C1-Si2-C5: 106.2
C3-Si2-C4: 110.1
C3-Si2-C5: 109.3
C4-Si2-C5: 110.3
Si2-C5-C6: 112.6
C5-C6-S7: 121.6
C5-C6-C8: 117.4
S7-C6-C8: 120.9
C6-C8-C9: 128.6
C6-C8-S12: 120.6
C9-C8-S12: 110.8
C8-C9-C10: 113.1

### CSc1cccc2cc(/C(=N\O)NN)c(Cl)c(N)c12

bond: length (Å)
C1-S2: 1.808
S2-C3: 1.781
C3:C4: 1.380
C4:C5: 1.405
C5:C6: 1.365
C6:C7: 1.416
C7:C8: 1.413
C8:C9: 1.368
C9-C10: 1.482
C10=N11: 1.282
N11-O12: 1.411
C10-N13: 1.385
N13-N14: 1.412
C9:C15: 1.406
C15-Cl16: 1.733
C15:C17: 1.390
C17-N18: 1.375
C17:C19: 1.442
C19:C3: 1.439
C19:C7: 1.428
C1-H20: 1.087
C1-H21: 1.087
C1-H22: 1.088
C4-H23: 1.081
C5-H24: 1.080
C6-H25: 1.082
C8-H26: 1.081
O12-H27: 0.959
N13-H28: 1.007
N14-H29: 1.012
N14-H30: 1.017
N18-H31: 1.007
N18-H32: 1.005

angle: value (degrees)
C1-S2-C3: 100.0
S2-C3-C4: 113.7
S2-C3-C19: 126.0
C4-C3-C19: 120.3
C3-C4-C5: 122.0
C4-C5-C6: 119.1
C5-C6-C7: 121.1
C6-C7-C8: 118.2
C6-C7-C19: 120.7
C8-C7-C19: 121.1
C7-C8-C9: 120.7
C8-C9-C10: 119.6
C8-C9-C15: 118.8
C10-C9-C15: 121.5

### N#CC/C(CS)=N/O

bond: length (Å)
N1#C2: 1.156
C2-C3: 1.464
C3-C4: 1.504
C4-C5: 1.493
C5-S6: 1.820
C4=N7: 1.278
N7-O8: 1.400
C3-H9: 1.088
C3-H10: 1.092
C5-H11: 1.084
C5-H12: 1.088
S6-H13: 1.338
O8-H14: 0.960

angle: value (degrees)
N1-C2-C3: 178.3
C2-C3-C4: 111.5
C3-C4-C5: 119.6
C3-C4-N7: 115.3
C5-C4-N7: 125.1
C4-C5-S6: 110.7
C4-N7-O8: 111.3

### N#CC/C(CS)=N\O

bond: length (Å)
N1#C2: 1.156
C2-C3: 1.460
C3-C4: 1.509
C4-C5: 1.491
C5-S6: 1.819
C4=N7: 1.278
N7-O8: 1.401
C3-H9: 1.088
C3-H10: 1.091
C5-H11: 1.089
C5-H12: 1.085
S6-H13: 1.338
O8-H14: 0.960

angle: value (degrees)
N1-C2-C3: 178.6
C2-C3-C4: 112.5
C3-C4-C5: 121.1
C3-C4-N7: 122.5
C5-C4-N7: 116.3
C4-C5-S6: 111.2
C4-N7-O8: 111.5

### COC(=O)c1cnoc1

bond: length (Å)
C1-O2: 1.433
O2-C3: 1.341
C3=O4: 1.205
C3-C5: 1.465
C5:C6: 1.421
C6:N7: 1.303
N7:O8: 1.402
O8:C9: 1.332
C9:C5: 1.358
C1-H10: 1.086
C1-H11: 1.083
C1-H12: 1.086
C6-H13: 1.076
C9-H14: 1.075

angle: value (degrees)
C1-O2-C3: 114.2
O2-C3-O4: 124.2
O2-C3-C5: 111.7
O4-C3-C5: 124.1
C3-C5-C6: 126.9
C3-C5-C9: 129.8
C6-C5-C9: 103.3
C5-C6-N7: 112.0
C6-N7-O8: 105.4
N7-O8-C9: 108.9
O8-C9-C5: 110.4